Distorted molecules, computed positions (Å) and forces (eV/Å, ±0.009). Atoms in the order of the SMILES, hydrogens last

O=C(Cc1ccc(Cl)cc1)c1ccc(F)cc1

Energy above the relaxed shape: 9.979 eV

atom x y z Fx Fy Fz
O1 -0.374 2.863 0.389 2.277 -4.926 -0.074
C2 0.265 1.719 0.216 -2.364 6.994 -1.148
C3 0.897 0.991 1.378 1.774 5.487 0.702
C4 0.177 -0.126 1.865 -6.161 5.187 -0.881
C5 0.785 -1.261 1.855 5.824 -4.969 2.661
C6 0.251 -2.355 2.483 -4.082 -1.180 -1.034
C7 -1.291 -2.351 2.644 8.779 -5.352 0.779
Cl8 -2.046 -3.812 3.042 -0.514 -0.252 0.172
C9 -1.799 -1.239 2.363 -10.800 8.306 -0.825
C10 -1.360 0.091 2.090 6.710 -5.464 -0.338
C11 0.479 1.361 -1.272 -6.758 9.923 3.085
C12 0.866 0.239 -1.432 2.549 -9.703 -8.564
C13 0.798 -0.424 -2.753 5.286 -4.761 4.701
C14 0.360 0.364 -3.615 -0.907 -2.409 -10.502
F15 0.303 -0.196 -5.044 0.486 0.967 2.652
C16 -0.240 1.530 -3.601 2.625 -2.546 8.293
C17 -0.340 1.930 -2.350 -0.255 5.334 5.101
H18 1.960 0.953 1.109 -0.135 -1.157 0.027
H19 0.989 1.783 2.260 -0.588 -1.173 -1.835
H20 2.038 -1.355 1.828 -3.521 0.653 -0.592
H21 0.854 -3.233 2.421 -0.164 -0.817 0.737
H22 -3.115 -1.209 2.427 3.667 -0.434 -0.149
H23 -1.856 0.941 1.727 -0.745 0.803 0.055
H24 1.216 -0.342 -0.786 3.081 -4.366 5.762
H25 1.502 -1.369 -3.083 -2.419 2.378 1.164
H26 -0.611 1.994 -4.269 -4.743 5.298 -8.800
H27 -0.921 2.879 -1.979 1.095 -1.825 -1.146

COC[C@@H]1C[C@H]1/C=C/[SiH3]

Energy above the relaxed shape: 1.449 eV

atom x y z Fx Fy Fz
C1 -1.594 3.427 1.311 -0.228 0.071 -0.976
O2 -0.866 2.277 0.940 1.058 0.124 1.197
C3 -1.081 1.825 -0.353 -4.267 0.683 -0.206
C4 -0.309 0.692 -0.695 5.969 -1.408 0.079
C5 -0.699 -0.422 -1.601 -2.744 0.920 -0.719
C6 -0.657 -0.702 -0.139 7.000 0.001 -2.998
C7 0.524 -1.516 0.399 0.063 -0.903 -3.589
C8 1.360 -2.315 -0.391 -0.401 1.162 4.897
Si9 2.750 -3.312 0.463 -0.069 1.670 -0.645
H10 -1.342 3.790 2.309 0.098 -0.545 -0.157
H11 -1.486 4.258 0.611 0.592 0.064 -0.150
H12 -2.634 3.187 1.206 -0.934 -0.137 0.535
H13 -0.923 2.617 -1.057 0.020 0.728 -0.562
H14 -2.190 1.469 -0.476 1.234 0.878 0.223
H15 0.886 0.981 -0.758 -2.974 -1.074 0.399
H16 -1.712 -0.250 -2.048 0.922 -0.514 0.378
H17 -0.004 -0.836 -2.305 0.297 -0.097 0.171
H18 -1.425 -0.730 0.440 -5.008 -0.177 3.049
H19 0.652 -1.414 1.434 0.357 -0.175 1.344
H20 1.249 -2.342 -1.412 -0.461 -0.124 -2.202
H21 4.061 -2.846 -0.134 -0.414 -0.370 0.271
H22 2.796 -3.043 1.929 -0.147 -0.077 -0.300
H23 2.544 -4.712 0.192 0.037 -0.704 -0.041

CS(=O)(=O)O/C=C/CO

Energy above the relaxed shape: 1.166 eV

atom x y z Fx Fy Fz
C1 1.251 0.919 -2.192 0.713 -2.031 2.375
S2 1.767 1.331 -0.572 -0.640 -4.585 -0.471
O3 2.627 0.327 -0.067 -0.042 -0.572 0.126
O4 2.169 2.621 -0.557 1.279 5.449 0.166
O5 0.387 1.285 0.208 0.749 4.558 -0.978
C6 -0.100 0.188 0.642 -0.716 -7.391 1.096
C7 -1.400 -0.148 0.751 0.807 4.290 -0.657
C8 -1.991 -1.376 1.218 -1.490 -0.157 1.681
O9 -1.131 -2.417 1.512 2.353 0.149 2.143
H10 0.547 1.569 -2.490 -2.248 2.378 -1.179
H11 2.106 0.896 -2.759 1.939 0.308 -1.467
H12 0.869 -0.071 -2.181 -0.506 -0.911 0.128
H13 0.661 -0.657 0.727 -0.925 1.168 0.220
H14 -2.071 0.747 0.605 0.282 -1.233 0.050
H15 -2.574 -1.147 2.146 0.047 0.017 -0.660
H16 -2.713 -1.705 0.492 -0.241 -0.429 -0.328
H17 -0.583 -2.104 2.325 -1.363 -1.009 -2.244

CC(=O)N[C@@H]1CC[C@H](C(F)F)C1

Energy above the relaxed shape: 1.645 eV

atom x y z Fx Fy Fz
C1 0.778 -3.280 1.073 4.342 3.896 -0.107
C2 0.370 -2.458 -0.091 -2.659 2.142 -0.627
O3 0.421 -2.848 -1.218 0.831 -1.216 -1.784
N4 -0.293 -1.203 0.089 2.575 -3.995 3.550
C5 -0.606 -0.342 -0.904 -3.144 2.001 -3.033
C6 0.527 0.401 -1.596 -0.949 0.533 -0.866
C7 0.946 1.467 -0.608 -0.257 1.447 0.050
C8 -0.451 1.925 -0.035 -0.421 2.542 -0.059
C9 -0.457 2.187 1.486 1.244 4.148 -3.873
F10 -0.125 1.123 2.063 1.370 -3.810 2.939
F11 0.575 3.181 1.741 -1.622 -1.338 0.006
C12 -1.499 0.843 -0.373 2.508 -0.065 -1.471
H13 1.957 -3.268 0.979 -2.222 -0.396 0.326
H14 0.570 -2.789 1.991 -0.317 0.264 0.905
H15 0.435 -4.222 1.054 -1.248 -3.271 -0.328
H16 -0.200 -0.877 1.006 -0.007 0.809 1.288
H17 -1.262 -0.921 -1.579 0.642 0.337 -0.388
H18 0.157 0.813 -2.578 0.372 -0.291 1.028
H19 1.291 -0.284 -1.779 1.412 -1.021 -0.647
H20 1.541 0.999 0.185 -0.051 0.225 -0.098
H21 1.553 2.346 -1.046 -1.044 -1.487 0.717
H22 -0.755 2.918 -0.532 0.493 -1.381 0.729
H23 -1.387 2.554 1.869 -0.418 0.545 0.298
H24 -2.042 0.545 0.455 -1.268 -0.562 1.591
H25 -2.156 1.189 -1.157 -0.161 -0.054 -0.145

C=C[C@@H](C#N)OC(=O)Cc1ccco1

Energy above the relaxed shape: 6.893 eV

atom x y z Fx Fy Fz
C1 2.178 3.069 0.390 -2.582 1.006 -0.726
C2 1.598 1.966 0.831 -1.344 -0.497 -1.002
C3 0.104 1.864 0.808 -1.330 -0.686 5.237
C4 -0.681 3.072 0.620 -3.649 8.717 -5.466
N5 -1.220 4.145 0.113 3.942 -8.204 4.241
O6 -0.406 0.748 0.116 -0.353 0.627 1.315
C7 -1.655 0.240 0.739 13.559 -10.798 -22.486
O8 -2.177 0.628 1.519 -12.965 10.494 20.806
C9 -2.041 -0.907 -0.199 11.547 4.626 -3.618
C10 -0.842 -1.919 -0.568 -5.079 5.201 -0.694
C11 -0.332 -2.302 -1.696 -0.292 1.671 -6.893
C12 0.759 -3.084 -1.441 4.224 -3.169 1.477
C13 0.775 -3.233 -0.050 0.378 0.733 -2.615
O14 -0.222 -2.394 0.392 2.775 -3.280 6.475
H15 3.184 3.050 0.244 2.736 0.470 -0.127
H16 1.558 3.946 -0.003 1.054 -1.366 0.786
H17 2.059 1.006 1.085 0.180 0.644 -0.026
H18 -0.192 1.772 2.097 0.755 -0.384 -3.086
H19 -2.585 -1.478 0.176 -9.135 -8.264 6.504
H20 -2.448 -0.616 -1.072 -1.152 1.567 -2.874
H21 -0.576 -1.864 -2.701 0.023 -0.724 1.286
H22 1.669 -3.534 -2.053 -2.648 1.043 0.921
H23 1.475 -3.807 0.545 -0.643 0.572 0.565

N#C[C@@H]1C[C@@H]1/C=C\[C@@H]1CO1

Energy above the relaxed shape: 1.424 eV

atom x y z Fx Fy Fz
N1 -1.120 -0.065 2.828 1.276 1.715 -2.051
C2 -0.717 0.644 1.965 -2.515 -3.225 3.375
C3 -0.409 1.483 0.909 4.043 3.537 2.835
C4 -1.406 2.143 -0.004 4.921 2.773 -0.495
C5 -0.433 1.137 -0.449 -0.101 -3.315 -4.612
C6 -1.030 -0.244 -0.815 2.823 -0.524 0.005
C7 -0.315 -1.396 -1.037 0.082 3.126 0.970
C8 1.144 -1.580 -0.955 2.163 0.260 -1.265
C9 1.909 -1.662 0.285 -0.786 0.428 2.658
O10 2.000 -0.411 -0.453 -0.875 -2.269 -0.305
H11 0.557 2.075 1.228 -2.051 -0.757 -0.788
H12 -2.321 1.870 0.173 -5.018 -1.372 0.570
H13 -1.192 3.190 -0.247 -0.343 -0.546 0.205
H14 0.441 1.402 -1.077 -0.821 0.001 0.639
H15 -2.079 -0.324 -0.860 -1.131 0.007 -0.030
H16 -0.848 -2.266 -1.213 -0.999 -1.571 -0.484
H17 1.652 -2.129 -1.837 -0.983 1.112 1.325
H18 2.839 -2.286 0.418 -1.033 0.840 -0.527
H19 1.285 -1.557 1.283 1.348 -0.225 -2.026

C=C[C@@H](Br)S/C=C\C(F)(F)F

Energy above the relaxed shape: 0.680 eV

atom x y z Fx Fy Fz
C1 -0.465 -2.612 -2.543 1.101 -1.528 -0.715
C2 -0.956 -1.502 -2.050 -2.446 -0.578 -0.149
C3 -0.111 -0.480 -1.506 1.972 2.168 0.131
Br4 -0.389 1.239 -2.587 0.093 -0.483 0.069
S5 -0.586 -0.145 0.188 0.669 0.416 0.602
C6 0.609 1.115 0.619 0.231 0.489 0.435
C7 0.872 1.712 1.819 -3.368 -2.876 -1.041
C8 0.062 1.341 3.081 4.421 0.187 -1.599
F9 -0.804 0.432 2.942 -2.454 -2.577 -1.107
F10 -0.523 2.350 3.593 -0.978 2.639 1.425
F11 0.966 0.839 3.949 0.340 0.239 0.875
H12 0.604 -2.778 -2.634 0.002 0.164 0.131
H13 -1.054 -3.447 -2.889 -0.325 0.196 -0.016
H14 -2.073 -1.422 -2.011 1.221 0.374 0.186
H15 1.011 -0.645 -1.639 -1.672 0.006 0.271
H16 1.159 1.486 -0.247 -0.090 -0.218 0.182
H17 1.566 2.474 1.868 1.286 1.383 0.321

CO[C@@](O)(C[SiH3])CC(=O)O

Energy above the relaxed shape: 0.232 eV

atom x y z Fx Fy Fz
C1 1.584 1.641 -0.130 0.001 0.016 0.032
O2 0.959 0.453 0.331 0.046 0.031 0.119
C3 -0.430 0.357 0.049 0.218 -0.404 -1.058
O4 -1.128 1.484 0.403 -0.211 0.257 4.394
C5 -0.695 0.234 -1.445 0.213 -0.418 -0.326
Si6 0.434 -0.945 -2.372 -0.048 0.027 -0.040
C7 -0.860 -0.900 0.806 -0.089 0.125 0.117
C8 -0.607 -0.763 2.281 0.026 -0.136 -0.104
O9 -0.812 0.236 2.932 -0.042 0.160 -0.059
O10 -0.152 -1.894 2.834 -0.021 0.051 0.006
H11 2.597 1.618 0.260 -0.008 -0.006 -0.003
H12 1.626 1.676 -1.220 -0.010 0.005 -0.003
H13 1.065 2.524 0.241 0.023 -0.016 -0.019
H14 -1.114 1.446 1.469 -0.178 0.380 -3.082
H15 -1.736 -0.057 -1.592 -0.004 -0.011 0.006
H16 -0.601 1.228 -1.889 0.009 -0.014 0.038
H17 0.466 -2.274 -1.729 0.007 -0.012 0.002
H18 -0.088 -1.106 -3.745 0.017 -0.016 -0.005
H19 1.809 -0.419 -2.451 0.012 -0.007 -0.005
H20 -0.337 -1.773 0.429 0.016 0.002 -0.017
H21 -1.933 -1.044 0.667 0.014 -0.008 -0.004
H22 -0.046 -1.716 3.778 0.011 -0.004 0.015